**Enthalpies of isomers of C12H16O, computed (isolated molecules, 298.15 K, ±1 kJ/mol)**

| isomer | ΔH relative to the lowest isomer listed (kJ/mol) |
| --- | --- |
| CCc1cccc(/C=C\COC)c1 | 6.8 |
| CCc1cccc(/C=C/COC)c1 | 0.0 |